**Isomers of C7H13N (computed, isolated molecules, 298.15 K, ±0.18 kcal/mol)**

| isomer | ΔH relative to the lowest isomer listed (kcal/mol) |
| --- | --- |
| CN[C@H]1C[C@@H]2CC[C@@H]21 | 0.5 |
| CN[C@H]1C[C@H]2CC[C@H]21 | 0.0 |